Computed reaction energies (gas phase, 298.15 K, ±0.4 to 1 kcal/mol):

reaction: type | reaction enthalpy (kcal/mol) | Gibbs energy of reaction (kcal/mol)
C#Cc1c(C)nnc([N+](=O)[O-])c1F + ClCl = C#Cc1c(CCl)nnc([N+](=O)[O-])c1F + Cl: chlorination of a saturated carbon | -23.8 | -23.1
C#Cc1c(C)nnc([N+](=O)[O-])c1F + C = C#C + Cc1nnc([N+](=O)[O-])c(F)c1C: exchange of groups with methane | 4.1 | 3.9
C#Cc1c(C)nnc([N+](=O)[O-])c1F + [H][H] = C=Cc1c(C)nnc([N+](=O)[O-])c1F: hydrogenation of the C#C bond to C=C | -41.9 | -32.8
C#Cc1c(C)nnc([N+](=O)[O-])c1F + 3 [H][H] = C#Cc1c(C)nnc(N)c1F + 2 O: reduction of the nitro group with hydrogen | -125.4 | -121.7
C=CC(OCC=CBr)C1CC1 + [H][H] = CCC(OCC=CBr)C1CC1: hydrogenation of the C=C bond | -30.9 | -22.2
C=CC(OCC=CBr)C1CC1 + BrBr = C=CC(OCC(Br)C(Br)Br)C1CC1: addition of bromine to the C=C bond | -25.3 | -12.7
C=CC(OCC=CBr)C1CC1 + O = CC(O)C(OCC=CBr)C1CC1: addition of water to the C=C bond | -14.1 | -2.0
C=CC(OCC=CBr)C1CC1 + O = C=CC(OCCC(O)Br)C1CC1: addition of water to the C=C bond | -15.6 | -3.1
C=CC(OCC=CBr)C1CC1 + [H][H] = C=CC(OCC=CBr)C(C)C: opening of the three-membered ring with hydrogen | -38.3 | -29.9
C=CC(OCC=CBr)C1CC1 + C=CC=C = BrC=CCOC(C1CC=CCC1)C1CC1: Diels-Alder reaction with 1,3-butadiene | -40.0 | -24.9
C=CC(OCC=CBr)C1CC1 + Br = C=CC(OCCC(Br)Br)C1CC1: addition of hydrogen bromide to the C=C bond | -16.6 | -5.2
C=CC(OCC=CBr)C1CC1 + C = BrC=CCOCC1CC1 + C=CC: exchange of groups with methane | 5.9 | 3.6
COCO + ClCl = COC(O)Cl + Cl: chlorination of a saturated carbon | -34.3 | -33.8
COCO + ClCl = OCOCCl + Cl: chlorination of a saturated carbon | -31.7 | -31.2
COCO = COC=O + [H][H]: loss of hydrogen from the alcohol | 2.8 | -5.7
CS(=O)(=O)N1CCC(Cc2ccccc2)CC1 + ClCl = CS(=O)(=O)N1CCC(Cc2cccc(Cl)c2)CC1 + Cl: chlorination of the aromatic ring | -29.6 | -28.8
CS(=O)(=O)N1CCC(Cc2ccccc2)CC1 + C = CC1CCN(S(C)(=O)=O)CC1 + Cc1ccccc1: exchange of groups with methane | 3.3 | -0.1
CS(=O)(=O)N1CCC(Cc2ccccc2)CC1 + ClCl = CS(=O)(=O)N1CCC(Cc2ccccc2)CC1Cl + Cl: chlorination of a saturated carbon | -34.2 | -33.3
CS(=O)(=O)N1CCC(Cc2ccccc2)CC1 + ClCl = CS(=O)(=O)N1CCC(Cc2ccc(Cl)cc2)CC1 + Cl: chlorination of the aromatic ring | -29.3 | -28.6
CS(=O)(=O)N1CCC(Cc2ccccc2)CC1 + O[N+](=O)[O-] = CS(=O)(=O)N1CCC(Cc2cccc([N+](=O)[O-])c2)CC1 + O: nitration of the aromatic ring with nitric acid | -29.5 | -27.4
CS(=O)(=O)N1CCC(Cc2ccccc2)CC1 + ClCl = CS(=O)(=O)N1CCC(Cc2ccccc2)C(Cl)C1 + Cl: chlorination of a saturated carbon | -30.4 | -29.4
O=C(CO)N=CC1CO1 + C = CC(=O)N=CC1CO1 + CO: exchange of groups with methane | 5.9 | 3.4
O=C(CO)N=CC1CO1 + ClCl = O=C(N=CC1CO1)C(O)Cl + Cl: chlorination of a saturated carbon | -30.8 | -30.1
O=C(CO)N=CC1CO1 + O = O=C(CO)N=CC(O)CO: opening of the epoxide with water | -23.2 | -12.5
O=C(CO)N=CC1CO1 + C = C=NC(=O)CO + CC1CO1: exchange of groups with methane | 7.6 | 5.5
O=C(CO)N=CC1CO1 = O=CC(=O)N=CC1CO1 + [H][H]: loss of hydrogen from the alcohol | 26.1 | 17.0
O=C(CO)N=CC1CO1 + [H][H] = O=C(CO)NCC1CO1: hydrogenation of the C=N bond | -34.5 | -25.7
O=C(CO)N=CC1CO1 + ClCl = O=C(CO)N=CC1(Cl)CO1 + Cl: chlorination of a saturated carbon | -26.7 | -26.3